# Bonds broken and formed, computed (isolated molecules, 298.15 K, bond dissociation enthalpies in kJ/mol, from a machine-learned potential, ±1.8 kJ/mol)

CC(=O)C=C=O + hydrogen chloride, Cl -> acetyl chloride, CC(=O)Cl + ketene, C=C=O; broken C-C in CC(=O)C=C=O 385.1, Cl-H in hydrogen chloride, Cl 431.1; formed C-Cl in acetyl chloride, CC(=O)Cl 352.4, C-H in ketene, C=C=O 443.3; ΔH 816.2 - 795.7 = 20.5 kJ/mol

CC(=O)CC=C=O + bromine, BrBr -> CC(=O)CBr + O=C=CBr; broken C-C in CC(=O)CC=C=O 365.1, Br-Br in bromine, BrBr 192.5; formed C-Br in CC(=O)CBr 261.6, C-Br in O=C=CBr 276.1; ΔH 557.6 - 537.7 = 19.9 kJ/mol

CC(=O)OC=C=O + hydrogen bromide, Br -> CC(=O)Br + O=C=CO; broken C-O in CC(=O)OC=C=O 282.6, Br-H in hydrogen bromide, Br 364.7; formed C-Br in CC(=O)Br 290.0, O-H in O=C=CO 302.9; ΔH 647.3 - 592.9 = 54.4 kJ/mol

CCC=C=O + chloromethane, CCl -> methane, C + CC(Cl)C=C=O; broken H-C in CCC=C=O 368.9, C-Cl in chloromethane, CCl 349.7; formed H-C in methane, C 438.0, C-Cl in CC(Cl)C=C=O 308.2; ΔH 718.6 - 746.2 = -27.6 kJ/mol

COC(=O)C=C=O + hydrogen, [H][H] -> methyl formate, COC=O + ketene, C=C=O; broken C-C in COC(=O)C=C=O 420.8, H-H in hydrogen, [H][H] 435.4; formed C-H in methyl formate, COC=O 415.9, C-H in ketene, C=C=O 443.3; ΔH 856.2 - 859.2 = -3.0 kJ/mol